Calculated proton affinities (gas phase, 298.15 K, machine-learned potential, ±2 kJ/mol):

**C#Cc1cocc1N(C)C**

| ion formed | atom | proton affinity (kJ/mol) |
| --- | --- | --- |
| C#Cc1cocc1[NH+](C)C | N | 925 |

**C#Cc1cocc1NC(C)=O**

| ion formed | atom | proton affinity (kJ/mol) |
| --- | --- | --- |
| C#Cc1cocc1NC(C)=[OH+] | O | 877 |

**C#Cc1cocc1OC(C)=O**

| ion formed | atom | proton affinity (kJ/mol) |
| --- | --- | --- |
| C#Cc1cocc1OC(C)=[OH+] | O | 814 |